Computed torsional energies (isolated molecules, the rest relaxed at each angle, atoms numbered as in the SMILES, hydrogens last, ±0.004 eV)

**CC(=O)c1cc(=O)[nH]c(=O)[nH]1**

| C1-C2-C4-C5 angle (degrees) | energy (eV) |
| --- | --- |
| 0 | 0.000 |
| 30 | 0.070 |
| 60 | 0.244 |
| 90 | 0.391 |
| 120 | 0.342 |
| 150 | 0.252 |
| 180 | 0.222 |
| 210 | 0.252 |
| 240 | 0.342 |
| 270 | 0.391 |
| 300 | 0.244 |
| 330 | 0.070 |

**Cc1cccc(C(F)(F)F)c1**

| C5-C6-C7-F8 angle (degrees) | energy (eV) |
| --- | --- |
| 0 | 0.000 |
| 30 | 0.000 |
| 60 | 0.002 |
| 90 | 0.000 |
| 120 | 0.000 |
| 150 | 0.000 |
| 180 | 0.002 |
| 210 | 0.000 |
| 240 | 0.000 |
| 270 | 0.000 |
| 300 | 0.002 |
| 330 | 0.000 |

**Cc1ccc([C@@H]2C=CC2)cc1**

| C4-C5-C6-C7 angle (degrees) | energy (eV) |
| --- | --- |
| 0 | 0.020 |
| 30 | 0.000 |
| 60 | 0.015 |
| 90 | 0.077 |
| 120 | 0.077 |
| 150 | 0.045 |
| 180 | 0.019 |
| 210 | 0.000 |
| 240 | 0.013 |
| 270 | 0.071 |
| 300 | 0.076 |
| 330 | 0.045 |

**FCc1cccs1**

| F1-C2-C3-C4 angle (degrees) | energy (eV) |
| --- | --- |
| 0 | 0.060 |
| 30 | 0.059 |
| 60 | 0.037 |
| 90 | 0.003 |
| 120 | 0.007 |
| 150 | 0.043 |
| 180 | 0.079 |
| 210 | 0.043 |
| 240 | 0.007 |
| 270 | 0.003 |
| 300 | 0.037 |
| 330 | 0.059 |

**C1=C(c2ccccc2)CCC1**

| C1-C2-C3-C4 angle (degrees) | energy (eV) |
| --- | --- |
| 0 | 0.010 |
| 30 | 0.007 |
| 60 | 0.080 |
| 90 | 0.137 |
| 120 | 0.080 |
| 150 | 0.007 |
| 180 | 0.010 |
| 210 | 0.007 |
| 240 | 0.080 |
| 270 | 0.137 |
| 300 | 0.080 |
| 330 | 0.007 |